Bonds broken and formed, computed (isolated molecules, 298.15 K, bond dissociation enthalpies in kcal/mol, machine-learned potential, ±0.4 kcal/mol)

SCNCCl + bromine (BrBr) → hydrogen bromide (Br) + SCNC(Cl)Br
Broken: H-C in SCNCCl 96.7, Br-Br in bromine (BrBr) 46.0
Formed: H-Br in hydrogen bromide (Br) 87.2, C-Br in SCNC(Cl)Br 63.8
ΔH = 142.7 - 151.0 = -8.3 kcal/mol

SCNCS + hydrogen ([H][H]) → CNCS + hydrogen sulfide (S)
Broken: C-S in SCNCS 67.7, H-H in hydrogen ([H][H]) 104.1
Formed: C-H in CNCS 92.8, S-H in hydrogen sulfide (S) 90.9
ΔH = 171.8 - 183.7 = -11.9 kcal/mol

c1ccc(CCNCCc2ccccc2)cc1 + chlorine (ClCl) → hydrogen chloride (Cl) + ClC(Cc1ccccc1)NCCc1ccccc1
Broken: H-C in c1ccc(CCNCCc2ccccc2)cc1 92.9, Cl-Cl in chlorine (ClCl) 57.8
Formed: H-Cl in hydrogen chloride (Cl) 103.0, C-Cl in ClC(Cc1ccccc1)NCCc1ccccc1 84.2
ΔH = 150.7 - 187.2 = -36.5 kcal/mol